**Bond lengths and angles, calculated (gas phase, atoms numbered as in the SMILES, hydrogens last)**

**COc1nsnc1[C@H](OC(F)(F)F)C(C)C**

bond	length (Å)
C1-O2	1.430
O2-C3	1.335
C3:N4	1.312
N4:S5	1.638
S5:N6	1.630
N6:C7	1.315
C7-C8	1.500
C8-O9	1.446
O9-C10	1.336
C10-F11	1.340
C10-F12	1.320
C10-F13	1.341
C8-C14	1.523
C14-C15	1.525
C14-C16	1.522
C7:C3	1.431

angle	value (degrees)
C1-O2-C3	114.9
O2-C3-N4	124.3
O2-C3-C7	121.0
N4-C3-C7	114.7
C3-N4-S5	106.3
N4-S5-N6	98.9
S5-N6-C7	107.6
N6-C7-C8	122.1
N6-C7-C3	112.6
C8-C7-C3	125.3
C7-C8-O9	109.6
C7-C8-C14	112.7
O9-C8-C14	107.0
C8-O9-C10	115.6

**Cc1nnc(C#N)nc1C(C)(C)CCN[C@]1(OCC(C)(C)C)CO1**

bond	length (Å)
C1-C2	1.498
C2:N3	1.334
N3:N4	1.329
N4:C5	1.324
C5-C6	1.447
C6#N7	1.156
C5:N8	1.332
N8:C9	1.327
C9-C10	1.527
C10-C11	1.537
C10-C12	1.530
C10-C13	1.541
C13-C14	1.523
C14-N15	1.457
N15-C16	1.424
C16-O17	1.369
O17-C18	1.433
C18-C19	1.520
C19-C20	1.527
C19-C21	1.527
C19-C22	1.526
C16-C23	1.459
C23-O24	1.459
C9:C2	1.423
O24-C16	1.406

angle	value (degrees)
C1-C2-N3	113.0
C1-C2-C9	126.4
N3-C2-C9	120.5
C2-N3-N4	120.8
N3-N4-C5	116.2
N4-C5-C6	116.1
N4-C5-N8	127.3
C6-C5-N8	116.7
C5-C6-N7	178.9
C5-N8-C9	117.0
N8-C9-C10	114.9
N8-C9-C2	117.8
C10-C9-C2	127.1
C9-C10-C11	105.6

**c1cnc2cccnc2c1**

bond	length (Å)
C1:C2	1.415
C2:N3	1.313
N3:C4	1.363
C4:C5	1.413
C5:C6	1.368
C6:C7	1.415
C7:N8	1.313
N8:C9	1.363
C9:C10	1.413
C10:C1	1.368
C9:C4	1.414

angle	value (degrees)
C2-C1-C10	119.0
C1-C2-N3	124.3
C2-N3-C4	117.0
N3-C4-C5	119.0
N3-C4-C9	123.1
C5-C4-C9	117.9
C4-C5-C6	118.6
C5-C6-C7	119.0
C6-C7-N8	124.3
C7-N8-C9	117.0
N8-C9-C10	119.0
N8-C9-C4	123.1
C10-C9-C4	117.9
C9-C10-C1	118.6